# Conformers (calculated, gas phase, atoms numbered as in the SMILES, hydrogens last, from a machine-learned potential, ±0.1 kcal/mol)

## NC(=O)[C@@H]1N[C@@H]2CS[C@@H](/C=N\O)[C@@H]2CO1

{"conformer": "1", "shape": "H16-N1-C2-O3 -163°; N1-C2-C4-N5 93°; S8-C9-C10-N11 -137°; C10-N11-O12-H25 177°; C2 on C4 equatorial; C7 on C6 equatorial; C9 on C13 axial", "relative_energy_kcal_per_mol": 0.00}
{"conformer": "2", "shape": "H16-N1-C2-O3 -178°; N1-C2-C4-N5 -29°; S8-C9-C10-N11 -136°; C10-N11-O12-H25 177°; C2 on C4 equatorial; C7 on C6 equatorial; C9 on C13 axial", "relative_energy_kcal_per_mol": 1.70}
{"conformer": "3", "shape": "H16-N1-C2-O3 11°; N1-C2-C4-N5 166°; S8-C9-C10-N11 64°; C10-N11-O12-H25 -177°; C2 on C4 equatorial; C7 on C6 equatorial; C9 on C13 axial", "relative_energy_kcal_per_mol": 2.59}
{"conformer": "4", "shape": "H16-N1-C2-O3 -165°; N1-C2-C4-N5 -44°; S8-C9-C10-N11 -164°; C10-N11-O12-H25 178°; C2 on C4 axial; C7 on C6 axial; C9 on C13 equatorial", "relative_energy_kcal_per_mol": 4.16}

## NC(=O)[C@@H]1N[C@@H]2CS[C@H](/C=N\O)[C@H]2CO1

{"conformer": "1", "shape": "H16-N1-C2-O3 5°; N1-C2-C4-N5 131°; S8-C9-C10-N11 147°; C10-N11-O12-H25 -176°; C2 on C4 equatorial; C7 on C6 equatorial; C9 on C13 equatorial", "relative_energy_kcal_per_mol": 0.00}
{"conformer": "2", "shape": "H16-N1-C2-O3 159°; N1-C2-C4-N5 172°; S8-C9-C10-N11 147°; C10-N11-O12-H25 -177°; C2 on C4 equatorial; C7 on C6 equatorial; C9 on C13 equatorial", "relative_energy_kcal_per_mol": 1.39}

## NC(=O)[C@@H]1N[C@H]2CS[C@@H](/C=N\O)[C@H]2CO1

{"conformer": "1", "shape": "H16-N1-C2-O3 0°; N1-C2-C4-N5 -37°; S8-C9-C10-N11 -144°; C10-N11-O12-H25 178°; C2 on C4 axial; C7 on C6 equatorial; C9 on C13 axial", "relative_energy_kcal_per_mol": 0.00}
{"conformer": "2", "shape": "H16-N1-C2-O3 6°; N1-C2-C4-N5 131°; S8-C9-C10-N11 -163°; C10-N11-O12-H25 178°; C2 on C4 equatorial; C7 on C6 axial; C9 on C13 equatorial", "relative_energy_kcal_per_mol": 0.29}
{"conformer": "3", "shape": "H16-N1-C2-O3 160°; N1-C2-C4-N5 173°; S8-C9-C10-N11 -166°; C10-N11-O12-H25 178°; C2 on C4 equatorial; C7 on C6 axial; C9 on C13 equatorial", "relative_energy_kcal_per_mol": 0.56}
{"conformer": "4", "shape": "H16-N1-C2-O3 5°; N1-C2-C4-N5 170°; S8-C9-C10-N11 -145°; C10-N11-O12-H25 176°; C2 on C4 axial; C7 on C6 equatorial; C9 on C13 axial", "relative_energy_kcal_per_mol": 0.81}

## NC(=O)[C@@H]1N[C@@H]2SC[C@@H]2[C@@H]1CC1CCCC1

{"conformer": "1", "shape": "H17-N1-C2-O3 173°; N1-C2-C4-N5 17°; C9-C10-C11-C12 58°; C10-C11-C12-C13 177°", "relative_energy_kcal_per_mol": 0.00}
{"conformer": "2", "shape": "H17-N1-C2-O3 -7°; N1-C2-C4-N5 18°; C9-C10-C11-C12 58°; C10-C11-C12-C13 179°", "relative_energy_kcal_per_mol": 0.03}
{"conformer": "3", "shape": "H17-N1-C2-O3 -5°; N1-C2-C4-N5 -2°; C9-C10-C11-C12 171°; C10-C11-C12-C13 -62°", "relative_energy_kcal_per_mol": 0.17}
{"conformer": "4", "shape": "H17-N1-C2-O3 -160°; N1-C2-C4-N5 -38°; C9-C10-C11-C12 163°; C10-C11-C12-C13 -170°", "relative_energy_kcal_per_mol": 1.90}
{"conformer": "5", "shape": "H17-N1-C2-O3 -6°; N1-C2-C4-N5 11°; C9-C10-C11-C12 87°; C10-C11-C12-C13 -173°", "relative_energy_kcal_per_mol": 3.62}